Geometry (computed, gas phase, Å, at the energy minimum)

46
C15H26N2O3
C 2.626 -0.638 1.689
C 0.543 0.491 1.041
N 1.753 -0.251 0.733
H -1.664 0.539 2.684
H -1.193 -2.143 -2.836
H 0.735 1.059 1.952
O -0.362 -1.060 3.489
C -1.506 2.816 -1.608
H 2.072 -0.258 -0.220
C -0.014 2.943 -1.979
C -0.787 -0.361 1.233
H -0.084 -3.531 2.564
C -2.139 -1.418 -0.986
H -0.602 2.035 0.405
H 0.192 4.002 -2.133
H 1.382 3.132 -0.290
C 3.947 -1.177 1.211
C -1.594 -1.211 -2.438
H 4.739 -0.538 1.597
H -0.359 -3.181 0.857
C -0.746 -1.540 2.208
H 0.587 -0.855 3.448
H 0.518 -0.564 -2.364
H -0.149 -1.294 -0.443
C 0.108 1.395 -0.116
H -2.095 3.225 -2.429
H -2.558 1.459 -0.506
N -1.977 1.424 -1.336
H -0.545 0.552 -3.229
C -0.478 -0.113 -2.373
H -3.109 -0.943 -0.860
C -0.811 0.569 -1.035
H -2.391 -0.884 -3.100
C 0.961 2.349 -0.922
H 1.794 1.855 -1.427
H 4.021 -1.227 0.127
C -1.047 -0.703 -0.218
H 0.156 2.459 -2.938
H 1.093 -2.582 1.665
O -1.774 0.539 1.725
C 0.032 -2.776 1.790
H -1.792 -1.835 2.321
H 4.089 -2.170 1.631
O 2.355 -0.575 2.884
H -1.697 3.455 -0.740
H -2.235 -2.473 -0.731

Structure: CC(=O)N[C@H]1[C@H]2CCCN[C@@]23CCC[C@@H]3[C@@]1(O)[C@@H](C)O